Conformers, computed (isolated molecules, atoms numbered as in the SMILES, hydrogens last, ±0.1 kcal/mol):

F[C@]12CC[C@@H](/C=C/[C@H]3CCCO3)CN[C@H]1OCNC2

conformer	shape	relative energy (kcal/mol)
1	C4-C5-C6-C7 -115°; C6-C7-C8-C9 -114°; F1 on C2 equatorial; C3 on C2 axial; N14 on C15 equatorial	0.00
2	C4-C5-C6-C7 -115°; C6-C7-C8-C9 -114°; F1 on C2 equatorial; C3 on C2 axial; N14 on C15 equatorial	0.44
3	C4-C5-C6-C7 -115°; C6-C7-C8-C9 -111°; F1 on C2 axial; C3 on C2 equatorial; N14 on C15 axial	0.82
4	C4-C5-C6-C7 -118°; C6-C7-C8-C9 16°; F1 on C2 equatorial; C3 on C2 axial; N14 on C15 equatorial	1.04

F[C@]12CCC[C@@H]1CCN2

conformer	shape	relative energy (kcal/mol)
1	differs in other angles	0.00
2	differs in other angles	3.75

F[C@]12CCCC[C@H]1[C@H](Sc1ccccn1)CC2

conformer	shape	relative energy (kcal/mol)
1	C7-C8-S9-C10 162°; C8-S9-C10-C11 179°	0.00
2	C7-C8-S9-C10 162°; C8-S9-C10-C11 -179°	0.08
3	C7-C8-S9-C10 163°; C8-S9-C10-C11 176°	0.42
4	C7-C8-S9-C10 96°; C8-S9-C10-C11 -173°	0.86
5	C7-C8-S9-C10 73°; C8-S9-C10-C11 -177°	0.96

F[C@]12CCCC[C@H]1[C@@H](Sc1ccccn1)CC2

conformer	shape	relative energy (kcal/mol)
1	C7-C8-S9-C10 -74°; C8-S9-C10-C11 -178°; F1 on C2 equatorial; C17 on C2 axial; C8 on C7 equatorial	0.00
2	C7-C8-S9-C10 -72°; C8-S9-C10-C11 177°; F1 on C2 equatorial; C17 on C2 axial; C8 on C7 equatorial	0.01
3	C7-C8-S9-C10 -163°; C8-S9-C10-C11 180°; F1 on C2 equatorial; C17 on C2 axial; C8 on C7 equatorial	0.35

F[C@]12CCCC[C@@H]1[C@@H](Sc1ccccn1)CC2

conformer	shape	relative energy (kcal/mol)
1	C7-C8-S9-C10 -169°; C8-S9-C10-C11 -179°; F1 on C2 axial; C17 on C2 equatorial; C8 on C7 equatorial	0.00
2	C7-C8-S9-C10 65°; C8-S9-C10-C11 -178°; F1 on C2 axial; C17 on C2 equatorial; C8 on C7 equatorial	0.01
3	C7-C8-S9-C10 -89°; C8-S9-C10-C11 173°; F1 on C2 axial; C17 on C2 equatorial; C8 on C7 equatorial	0.45

F[C@]12CCCC[C@H]1CCN2

conformer	shape	relative energy (kcal/mol)
1	F1 on C2 equatorial; N10 on C2 axial; C8 on C7 equatorial	0.00
2	differs in other angles	3.58
3	differs in other angles	6.22